## Computed enthalpies of isomers (isolated molecules, 298.15 K)

### C6H9NO3 (±0.2 kcal/mol)

| isomer | enthalpy above the lowest of these (kcal/mol) |
| --- | --- |
| COC/C=C/C=C/[N+](=O)[O-] | 0.0 |
| COC/C=C\C=C\[N+](=O)[O-] | 2.4 |
| COC/C=C/C=C\[N+](=O)[O-] | 2.8 |
| COC/C=C\C=C/[N+](=O)[O-] | 4.9 |

### C9H16O2 (±0.5 kcal/mol)

| isomer | enthalpy above the lowest of these (kcal/mol) |
| --- | --- |
| C=CCC[C@@H](C)OC(=O)CC | 0.0 |
| CC[C@@H]1CCC(=O)[C@@H](OC)C1 | 5.7 |
| CC(=O)O[C@@H](C)CCC1CC1 | 5.7 |
| OC[C@@H]1CC[C@@H]2OCCC[C@@H]12 | 6.6 |
| CC[C@@H]1CC[C@@H](COC)C1=O | 7.4 |
| C1COCO[C@@H]2CCC[C@@H]2C1 | 11.3 |
| COC[C@@H]1CCC=C1CCO | 22.4 |
| OC[C@H]1CC[C@H]([C@@H]2CO2)CC1 | 23.4 |
| C=C[C@@H](C)O[C@@H]1CCCOC1 | 26.8 |
| C=C[C@@](O)(CC1CCC1)OC | 37.0 |
| C=CCC(OC)(OC)C(=C)C | 41.0 |
| CC(C)(C)/C=C/OC[C@@H]1CO1 | 47.0 |

### C10H10ClNOS (±0.2 kcal/mol)

| isomer | enthalpy above the lowest of these (kcal/mol) |
| --- | --- |
| C[S@@](=O)/N=C/C=C/c1ccc(Cl)cc1 | 0.0 |
| C[S@@](=O)/N=C/C=C\c1ccc(Cl)cc1 | 3.0 |
| C[S@@](=O)/N=C\C=C\c1ccc(Cl)cc1 | 4.0 |
| C[S@@](=O)/N=C\C=C/c1ccc(Cl)cc1 | 8.1 |

### C15H16OS (±0.3 kcal/mol)

| isomer | enthalpy above the lowest of these (kcal/mol) |
| --- | --- |
| C#CC[C@@H](C=C)S/C=C/c1ccc(OC)cc1 | 0.0 |
| C#CC[C@@H](C=C)S/C=C\c1ccc(OC)cc1 | 0.6 |

### C9H10O (±0.2 kcal/mol)

| isomer | enthalpy above the lowest of these (kcal/mol) |
| --- | --- |
| C#CC(=C)CO/C=C/C=C | 0.0 |
| C#CC(=C)CO/C=C\C=C | 0.5 |

### C3H5O4P (±0.18 kcal/mol)

| isomer | enthalpy above the lowest of these (kcal/mol) |
| --- | --- |
| O=C/C=C/P(=O)(O)O | 0.0 |
| O=C/C=C\P(=O)(O)O | 1.2 |